Vibrations (computed, gas phase, harmonic)

C#Cn1nnc(O)c1N, C4H4N4O

Frequencies (harmonic, cm-1): 100, 125, 178, 240, 254, 276, 344, 405, 434, 537, 564, 589, 639, 683, 696, 713, 746, 807, 1025, 1116, 1165, 1255, 1283, 1385, 1417, 1548, 1647, 1726, 2221, 3468, 3544, 3650, 3827
Zero-point energy: 231 kJ/mol
Entropy at 298.15 K (vibrations below 60 cm^-1 counted as 60): 374.4 J/(mol K)
Rotational constants (GHz): 3.609, 1.368, 0.993

C#Cn1nnnc1C(C)(C)CSC, C8H12N4S

Frequencies (harmonic, cm-1): 54, 59, 84, 129, 149, 165, 198, 213, 228, 231, 254, 280, 320, 338, 360, 405, 430, 495, 531, 589, 601, 664, 689, 703, 717, 758, 782, 834, 902, 959, 969, 976, 990, 1008, 1039, 1054, 1101, 1150, 1186, 1230, 1242, 1301, 1327, 1342, 1360, 1405, 1426, 1438, 1458, 1476, 1490, 1494, 1501, 1506, 1512, 1558, 2224, 3039, 3043, 3046, 3050, 3103, 3119, 3126, 3128, 3135, 3144, 3151, 3464
Zero-point energy: 517 kJ/mol
Entropy at 298.15 K (vibrations below 60 cm^-1 counted as 60): 484.5 J/(mol K)
Rotational constants (GHz): 0.856, 0.639, 0.614

C#Cn1nnnc1OC(F)(F)F, C4HF3N4O

Frequencies (harmonic, cm-1): 32, 74, 95, 140, 159, 292, 308, 367, 417, 454, 530, 552, 600, 624, 634, 693, 702, 718, 723, 831, 932, 983, 1105, 1113, 1217, 1285, 1290, 1318, 1348, 1523, 1610, 2232, 3467
Zero-point energy: 170 kJ/mol
Entropy at 298.15 K (vibrations below 60 cm^-1 counted as 60): 415.7 J/(mol K)
Rotational constants (GHz): 1.644, 0.711, 0.543

C#Cn1nnnc1S(=O)(=O)C[C@H](C(C)=O)C(=O)c1nc(CO)n[nH]1, C11H11N7O5S

Frequencies (harmonic, cm-1): 5, 31, 40, 50, 55, 64, 73, 99, 109, 122, 134, 138, 145, 154, 163, 194, 206, 214, 239, 267, 310, 320, 332, 357, 386, 393, 409, 425, 452, 471, 515, 541, 566, 602, 614, 638, 647, 668, 688, 695, 709, 715, 750, 763, 797, 800, 804, 867, 898, 976, 977, 984, 1013, 1026, 1042, 1047, 1069, 1080, 1109, 1146, 1175, 1181, 1196, 1206, 1212, 1237, 1257, 1292, 1307, 1329, 1351, 1371, 1399, 1400, 1412, 1424, 1445, 1452, 1470, 1472, 1484, 1486, 1510, 1522, 1572, 1747, 1789, 2218, 3043, 3053, 3053, 3074, 3116, 3142, 3146, 3171, 3355, 3649, 3822
Zero-point energy: 638 kJ/mol
Entropy at 298.15 K (vibrations below 60 cm^-1 counted as 60): 670.8 J/(mol K)
Rotational constants (GHz): 0.288, 0.203, 0.149

C(#C[C@H](Oc1ccc[nH]1)c1ccccc1)[C@H]1CCCCCCO1, C20H23NO2

Frequencies (harmonic, cm-1): 17, 25, 32, 44, 53, 59, 80, 101, 127, 154, 168, 202, 210, 250, 267, 291, 307, 318, 334, 370, 384, 410, 421, 450, 458, 460, 489, 539, 575, 603, 625, 628, 633, 640, 657, 699, 709, 730, 748, 759, 778, 787, 812, 833, 853, 863, 864, 867, 881, 891, 946, 953, 966, 977, 994, 1000, 1008, 1010, 1018, 1029, 1049, 1052, 1066, 1092, 1103, 1106, 1118, 1134, 1137, 1147, 1161, 1174, 1200, 1202, 1219, 1222, 1263, 1267, 1288, 1291, 1304, 1313, 1326, 1334, 1337, 1356, 1361, 1370, 1378, 1393, 1398, 1403, 1409, 1427, 1434, 1478, 1483, 1485, 1488, 1491, 1502, 1506, 1520, 1531, 1541, 1614, 1635, 1652, 2303, 3014, 3021, 3034, 3038, 3041, 3046, 3054, 3065, 3066, 3067, 3081, 3086, 3092, 3123, 3180, 3186, 3194, 3201, 3208, 3248, 3270, 3279, 3690
Zero-point energy: 1027 kJ/mol
Entropy at 298.15 K (vibrations below 60 cm^-1 counted as 60): 621.7 J/(mol K)
Rotational constants (GHz): 0.414, 0.192, 0.167

C(#CC1(Oc2ccccn2)CCCC1)[C@H]1CCC[C@H]2CC[C@H]21, C20H25NO

Frequencies (harmonic, cm-1): 9, 22, 28, 39, 62, 73, 102, 113, 148, 173, 185, 220, 238, 250, 305, 316, 327, 355, 365, 420, 426, 436, 453, 498, 521, 535, 544, 574, 597, 603, 633, 663, 679, 719, 748, 756, 792, 801, 825, 844, 860, 878, 880, 889, 909, 911, 919, 930, 936, 958, 967, 976, 977, 988, 1003, 1004, 1008, 1019, 1050, 1060, 1063, 1070, 1075, 1114, 1120, 1134, 1149, 1153, 1159, 1161, 1180, 1203, 1211, 1218, 1248, 1251, 1257, 1266, 1266, 1278, 1279, 1288, 1302, 1317, 1322, 1327, 1338, 1342, 1344, 1348, 1352, 1363, 1370, 1378, 1394, 1399, 1465, 1480, 1482, 1484, 1491, 1494, 1498, 1502, 1508, 1513, 1515, 1619, 1646, 2302, 3008, 3016, 3022, 3033, 3044, 3049, 3051, 3054, 3061, 3063, 3071, 3077, 3079, 3086, 3088, 3103, 3110, 3112, 3129, 3135, 3141, 3169, 3193, 3215, 3221
Zero-point energy: 1076 kJ/mol
Entropy at 298.15 K (vibrations below 60 cm^-1 counted as 60): 599.5 J/(mol K)
Rotational constants (GHz): 0.385, 0.192, 0.144